Bonds broken and formed, computed (isolated molecules, 298.15 K, bond dissociation enthalpies in kJ/mol, ±2 kJ/mol)

C#CCc1cc[nH]n1 + hydrogen sulfide (S) -> C#CCc1cc(S)[nH]n1 + hydrogen ([H][H])
Broken: C-H in C#CCc1cc[nH]n1 499.8, S-H in hydrogen sulfide (S) 380.5
Formed: C-S in C#CCc1cc(S)[nH]n1 394.2, H-H in hydrogen ([H][H]) 435.4
ΔH = 880.3 - 829.6 = 50.7 kJ/mol

C#Cc1cc(F)[nH]n1 + hydrogen ([H][H]) -> C#Cc1cc[nH]n1 + hydrogen fluoride (F)
Broken: C-F in C#Cc1cc(F)[nH]n1 534.6, H-H in hydrogen ([H][H]) 435.4
Formed: C-H in C#Cc1cc[nH]n1 500.8, F-H in hydrogen fluoride (F) 570.3
ΔH = 970.0 - 1071.1 = -101.1 kJ/mol

C#Cc1cc(F)n[nH]1 + hydrogen chloride (Cl) -> Fc1cc(Cl)[nH]n1 + acetylene (C#C)
Broken: C-C in C#Cc1cc(F)n[nH]1 610.4, Cl-H in hydrogen chloride (Cl) 431.1
Formed: C-Cl in Fc1cc(Cl)[nH]n1 419.6, C-H in acetylene (C#C) 557.2
ΔH = 1041.5 - 976.8 = 64.7 kJ/mol

C=C(C)c1cc[nH]n1 + hydrogen chloride (Cl) -> C=C(C)Cl + c1cn[nH]c1
Broken: C-C in C=C(C)c1cc[nH]n1 502.0, Cl-H in hydrogen chloride (Cl) 431.1
Formed: C-Cl in C=C(C)Cl 393.3, C-H in c1cn[nH]c1 491.5
ΔH = 933.1 - 884.8 = 48.3 kJ/mol